# Proton affinities of CC(=O)Oc1ccc(N(C)C)o1, computed (isolated molecules, 298.15 K, machine-learned potential, ±2 kJ/mol)

| ion formed | atom | proton affinity (kJ/mol) |
| --- | --- | --- |
| CC(=O)Oc1ccc([NH+](C)C)o1 | N | 917 |
| CC(=[OH+])Oc1ccc(N(C)C)o1 | O | 840 |